Relaxed molecules: calculated positions (pm); atoms in the order of the SMILES, hydrogens last

## O=C1OC[C@@H](c2cccs2)[C@H]1CCl

{"atoms": ["O", "C", "O", "C", "C", "C", "C", "C", "C", "S", "C", "C", "Cl", "H", "H", "H", "H", "H", "H", "H", "H", "H"],
 "positions": [[188.3, -264.8, 51.1], [150.7, -157.0, 86.2], [234.0, -51.3, 102.8], [159.5, 63.6, 147.2], [15.4, 38.9, 101.9], [-11.2, 83.9, -38.5], [-123.9, 146.2, -84.5], [-120.7, 171.2, -224.5], [-5.5, 126.7, -282.3], [99.5, 54.6, -167.7], [8.8, -113.6, 119.6], [-94.2, -189.5, 39.6], [-258.3, -149.4, 97.5], [166.7, 69.8, 255.8], [204.7, 151.3, 101.9], [-55.4, 89.3, 167.4], [-206.5, 172.1, -19.9], [-199.7, 220.1, -279.2], [24.1, 133.1, -385.6], [-5.6, -135.7, 225.8], [-90.3, -163.3, -65.8], [-80.3, -296.5, 51.3]]}

Angles: O1–C2–O3 123°, O1–C2–C11 128°, O3–C2–C11 109°, C2–O3–C4 110°, O3–C4–C5 105°, C4–C5–C6 113°, C4–C5–C11 100°, C6–C5–C11 113°, C5–C6–C7 127°, C5–C6–S10 122°, C7–C6–S10 111°, C6–C7–C8 113°, C7–C8–C9 112°, C8–C9–S10 112°, C6–S10–C9 92°, C2–C11–C5 103°, C2–C11–C12 112°, C5–C11–C12 118°, C11–C12–Cl13 110°

## C#C/C=C/C=C/c1ccco1

{"atoms": ["C", "C", "C", "C", "C", "C", "C", "C", "C", "C", "O", "H", "H", "H", "H", "H", "H", "H", "H"],
 "positions": [[-148.9, 526.0, 77.3], [-91.1, 419.8, 75.5], [-20.8, 296.4, 75.0], [-69.1, 183.8, 18.5], [2.7, 58.9, 18.4], [-46.2, -53.1, -38.4], [21.3, -180.0, -41.3], [-14.3, -300.8, -93.8], [93.2, -390.5, -66.0], [185.8, -317.8, 1.1], [144.2, -189.5, 17.3], [-200.3, 618.8, 78.3], [76.3, 294.8, 122.9], [-166.4, 186.3, -29.2], [99.9, 56.3, 66.2], [-143.3, -51.4, -86.2], [-106.1, -322.1, -145.8], [100.7, -494.5, -92.2], [282.2, -341.3, 42.4]]}

Angles: C1–C2–C3 179°, C2–C3–C4 123°, C3–C4–C5 123°, C4–C5–C6 123°, C5–C6–C7 125°, C6–C7–C8 132°, C6–C7–O11 118°, C8–C7–O11 110°, C7–C8–C9 107°, C8–C9–C10 106°, C9–C10–O11 111°, C7–O11–C10 107°